Conformers, calculated (isolated molecules, atoms numbered as in the SMILES, hydrogens last, from a machine-learned potential, ±0.4 kJ/mol):

C=C[C@@H](C[C@H](C=C)[S@@](C)=O)[C@H]1CO1:

conformer: shape | energy above the lowest (kJ/mol)
1: C1-C2-C3-C4 120°; C2-C3-C4-C5 -65°; C3-C4-C5-C6 -67°; C4-C5-C6-C7 126°; C4-C5-S8-C9 -166° | 0.0
2: C1-C2-C3-C4 117°; C2-C3-C4-C5 -172°; C3-C4-C5-C6 -158°; C4-C5-C6-C7 127°; C4-C5-S8-C9 -159° | 4.7
3: C1-C2-C3-C4 115°; C2-C3-C4-C5 176°; C3-C4-C5-C6 -94°; C4-C5-C6-C7 126°; C4-C5-S8-C9 -165° | 7.7
4: C1-C2-C3-C4 -6°; C2-C3-C4-C5 -177°; C3-C4-C5-C6 43°; C4-C5-C6-C7 117°; C4-C5-S8-C9 -153° | 10.7
5: C1-C2-C3-C4 113°; C2-C3-C4-C5 57°; C3-C4-C5-C6 -87°; C4-C5-C6-C7 -50°; C4-C5-S8-C9 -170° | 12.1

NS(=O)(=O)CC(=O)NC1CCCCC1:

1: H15-N1-S2-O3 -135°; N1-S2-C5-C6 54°; S2-C5-C6-O7 -130°; C5-C6-N8-C9 -177°; C6-N8-C9-C10 79°; N8 on C9 equatorial; hydrogen bond N8-H···O3 2.10 Å | 0.0
2: H15-N1-S2-O3 -132°; N1-S2-C5-C6 -56°; S2-C5-C6-O7 137°; C5-C6-N8-C9 -178°; C6-N8-C9-C10 80°; N8 on C9 equatorial; hydrogen bond N8-H···O4 2.08 Å | 0.7
3: H15-N1-S2-O3 81°; N1-S2-C5-C6 -70°; S2-C5-C6-O7 61°; C5-C6-N8-C9 173°; C6-N8-C9-C10 -80°; N8 on C9 equatorial; hydrogen bond N1-H···O7 2.21 Å | 4.8
4: H15-N1-S2-O3 37°; N1-S2-C5-C6 -62°; S2-C5-C6-O7 63°; C5-C6-N8-C9 176°; C6-N8-C9-C10 64°; N8 on C9 equatorial; hydrogen bond N1-H···O7 2.15 Å | 5.0

NCc1ccsn1:

1: H8-N1-C2-C3 -58°; N1-C2-C3-C4 180° | 0.0
2: H8-N1-C2-C3 -173°; N1-C2-C3-C4 39° | 0.7

13
NCc1ccsn1 conformer 1, 0.0 kJ/mol
N -0.490 -1.424 -1.860
C -0.831 -0.958 -0.531
C 0.078 0.093 0.060
C -0.101 0.678 1.346
C 0.883 1.591 1.598
S 1.928 1.656 0.259
N 1.120 0.525 -0.622
H -0.470 -0.636 -2.494
H 0.457 -1.779 -1.855
H -1.848 -0.563 -0.547
H -0.850 -1.814 0.146
H -0.903 0.433 2.025
H 1.027 2.198 2.476

13
NCc1ccsn1 conformer 2, 0.7 kJ/mol
N -0.010 2.009 0.044
C -0.396 0.965 -0.904
C -0.014 -0.386 -0.375
C -0.116 -0.780 0.986
C 0.286 -2.078 1.134
S 0.751 -2.689 -0.382
N 0.440 -1.303 -1.210
H -0.366 2.904 -0.262
H 0.998 2.090 0.076
H 0.037 1.068 -1.902
H -1.481 1.002 -1.013
H -0.457 -0.132 1.776
H 0.329 -2.670 2.033